Geometry (calculated, isolated molecules, Å, at the energy minimum):

37
C13H16ClFN6
C 1.5270 -1.9842 1.1728
H -4.2556 -0.9505 -0.8229
C 3.7561 -2.7869 1.2730
H -2.7248 1.6885 -2.9812
N 5.5889 -1.4936 1.3398
C -1.9815 1.4393 -0.1956
H 6.7710 -3.1358 1.4048
C 2.0154 -0.6366 1.1763
Cl -0.2005 2.5905 -1.9790
H -2.2623 -0.5049 0.2887
C -3.6937 -0.0509 -1.0625
H -4.4110 0.7636 -1.2127
N -2.8525 0.2872 0.0562
F -1.3750 0.4583 -3.7516
C -2.1305 0.8243 -2.6604
C 1.0741 0.4867 1.1130
H 3.7298 0.6568 1.2309
H -3.5024 -0.5968 -3.0391
H 2.0007 -4.0743 1.2134
H 0.4567 -2.1221 1.1313
N -0.1864 0.3267 1.0505
H -0.3892 2.4313 0.8747
C -2.8061 2.7210 -0.2186
H -0.5281 0.3568 -1.3678
N 4.8071 -3.6280 1.3265
H -3.3776 2.7830 0.7060
H -2.1589 3.5909 -0.3005
N 5.8275 -2.7903 1.3626
C 3.3608 -0.3595 1.2305
N -2.9042 -0.3211 -2.2689
H -1.5945 1.5941 1.8840
C -1.2113 1.1919 -1.5097
H -3.5057 2.7518 -1.0516
C 2.3685 -3.0592 1.2180
H 1.5235 1.4863 1.1151
C -0.9969 1.5256 0.9731
C 4.2417 -1.4598 1.2812

Structure: C[C@@]1(C/N=C/c2ccc3n[nH]nc3c2)NCN[C@H](F)[C@H]1Cl

37
C13H16ClFN6
H -1.5390 -1.3629 -3.3410
H 0.6493 2.2505 1.6302
N 1.9065 0.7579 -5.5260
H -2.7871 -1.0066 3.6939
N -0.2161 -1.4583 0.1894
C 1.2085 0.1429 -4.5500
C -2.4219 0.8197 2.9229
N 3.0699 0.9669 -4.9389
H -0.7839 -1.3992 4.7811
H 0.5754 0.4967 -0.1027
C -0.5384 -0.9537 -3.3921
H 3.8167 1.4241 -5.4340
C -0.1113 -0.3591 -4.5475
C 1.5739 -0.5747 -2.2210
C -1.6020 0.5603 1.6618
C -0.3133 -1.7328 -1.0509
C 0.5215 -0.2948 0.6482
C -0.1164 0.2544 1.9265
N -2.2326 -0.1921 3.9180
H 1.5367 -0.6013 0.9111
C 2.0355 0.0262 -3.4098
H 2.2222 -0.6746 -1.3641
H -0.3672 0.3027 4.6518
N -0.0501 -0.8107 2.9346
H -0.7421 -0.2820 -5.4202
H -0.9474 -2.5838 -1.2990
H -0.3682 -1.6697 2.4970
H -2.0310 -0.3260 1.1938
N 3.2385 0.5687 -3.6936
C 0.6925 1.4622 2.3791
H -3.4788 0.8831 2.6652
Cl -1.8519 1.8827 0.4811
F -2.0571 2.0353 3.4710
H 0.3225 1.8750 3.3128
C 0.2833 -1.0505 -2.2216
H 1.7286 1.1557 2.5165
C -0.8258 -0.5325 4.1265

Structure: C[C@@]1(C/N=C\c2ccc3n[nH]nc3c2)NCN[C@@H](F)[C@H]1Cl

43
C16H19F2N3OS2
H -3.1054 2.6521 -3.2208
C -1.1782 -1.3221 -1.4967
H 2.3087 1.8026 -0.4922
C 2.2955 -2.5882 3.8072
C 0.7278 3.6691 1.6304
H 2.2233 -0.0942 1.1384
H -0.3686 -2.7266 0.4117
N 1.8060 -1.7823 2.8099
H 0.0014 0.3575 -1.3305
N -0.3588 -0.3948 -0.7690
C -2.3472 1.9802 -2.8265
H -1.9073 -1.7797 -0.8253
F 1.3776 4.6224 0.9037
C 0.9890 -2.4555 2.0364
C 1.2539 0.3262 0.8792
N 3.9542 -1.6248 5.5458
C 1.4425 2.3610 1.5287
H 2.4494 2.4748 1.9281
H -1.9222 -2.3419 -3.8848
C 0.2809 -1.9957 0.8714
C 0.7305 1.1200 2.1029
H -0.3543 1.2330 2.0540
C -2.6398 -1.6178 -3.4989
C -1.9281 -0.6103 -2.6144
O -0.9711 0.1399 -3.3409
C 0.3831 -0.7544 0.3149
C 1.4379 1.6773 0.1458
H -1.6807 2.5284 -2.1629
C 1.8621 -3.8824 3.8220
H -0.7678 1.8896 -4.3314
H -3.4060 -2.1427 -2.9295
H 1.0258 0.7604 3.0822
H -0.5778 -2.1272 -1.9396
F 0.7027 4.0997 2.9191
H -3.1278 -1.1173 -4.3315
H -2.2460 0.9880 -4.7404
C -1.5744 1.2809 -3.9301
H 0.5412 1.9805 -0.3993
S -3.1461 0.6181 -1.9447
H 2.1207 -4.6590 4.5198
S 0.7853 -4.1253 2.5206
C 3.2109 -2.0462 4.7642
H -0.3029 3.6264 1.2730

Structure: C[C@@]1(CN/C(=C/c2nc(C#N)cs2)[C@H]2C[C@@H](C(F)F)C2)OCCS1

43
C16H19F2N3OS2
S -1.4287 -3.3780 -2.7363
C -2.4678 1.6202 1.7281
C -0.1133 -0.3496 -0.3947
H 1.8040 -1.2423 -0.4939
H -2.3673 -0.4861 1.2316
C -0.8504 -1.2480 -1.1071
H 2.7057 0.2216 1.2682
H -4.1173 0.1132 4.4215
H -0.1376 0.8986 1.1910
C -3.5738 0.9656 4.0217
H 3.2247 2.1914 -0.8726
C -2.3262 2.9788 1.0769
H -3.0187 3.0675 0.2415
O -1.6177 1.5906 2.8600
C 0.9929 -3.3409 -3.3973
H -1.5120 0.7862 4.7119
C 4.3710 0.4346 -0.8582
S -4.1852 1.3558 2.3598
H -0.2838 -4.8671 -4.3287
H -2.5480 3.7553 1.8037
H -3.7032 1.8256 4.6737
N 3.2611 -3.8629 -4.5309
C -0.1524 -4.0370 -3.6573
H 1.2844 1.2942 -2.0762
H 4.8819 0.5868 -1.8089
F 4.2437 -0.9079 -0.6707
C 2.1843 0.6911 0.4375
N 0.8970 -2.3052 -2.5026
H -1.9209 -1.2821 -0.9642
H -1.9771 -0.3697 3.4441
H -1.3123 3.1094 0.7012
H -2.7222 0.5746 -0.1256
C 1.9671 0.5270 -1.7146
C 3.0404 1.1232 -0.7757
H 2.3012 -0.0906 -2.5436
C -2.1023 0.6530 3.8088
C -2.1141 0.4770 0.7759
C 2.2524 -3.6237 -4.0154
H 1.6178 1.5454 0.8045
C -0.3304 -2.1959 -2.0577
F 5.1873 0.8887 0.1347
C 1.3781 -0.2426 -0.5031
N -0.7123 0.5540 0.4392

Structure: C[C@@]1(CN/C(=C/c2nc(C#N)cs2)[C@H]2C[C@H](C(F)F)C2)OCCS1

43
C16H19F2N3OS2
H 0.9076 -0.8142 2.7838
H 0.4014 2.7030 -1.0670
H 2.6217 -1.5085 2.0376
H 0.4376 1.4309 -3.9048
H -1.2878 1.7071 -4.1433
C -3.2634 -0.3427 3.7099
C -0.7514 1.2537 -2.1129
C -3.0578 0.8859 -1.8291
H 3.7933 -0.1740 2.1365
C -1.1136 -0.1336 2.5535
H 1.2879 1.2204 -1.4334
C 3.1370 -0.7331 1.4761
H 2.5239 -0.6060 -1.5728
F 3.1257 -3.5537 0.7049
C -4.4456 0.9082 1.9328
F 5.1953 -2.9536 1.0681
H -0.9709 1.2242 0.4915
H -2.5147 -0.6886 -0.4491
C 0.2504 -0.2446 2.1497
N -2.0724 0.4799 1.8866
H 4.4218 -3.1840 -0.7502
H -0.2997 2.9486 -3.3508
O -1.9607 1.7487 -1.5690
H 1.7125 -1.7722 -0.5051
C -0.4550 1.8754 -3.4647
C 0.3324 1.6110 -1.0956
N -0.0045 1.0992 0.2053
H -3.2179 -1.2770 -1.9839
C -2.5859 -0.5224 -1.5217
S -1.6716 -0.8773 4.0354
C 3.7405 -1.3401 0.1929
H -3.3708 0.9650 -2.8737
C 2.4424 -0.9657 -0.5493
N -5.3898 1.3414 1.4207
H -4.0930 -0.5532 4.3613
H -3.8670 1.2071 -1.1764
C 2.1689 0.0686 0.5807
H 2.6346 1.0210 0.3180
S -0.9462 -0.5754 -2.2828
C 4.1401 -2.7839 0.2239
H 4.5889 -0.7590 -0.1677
C -3.2746 0.3505 2.5358
C 0.7503 0.3129 0.9982

Structure: C[C@@]1(CN/C(=C\c2nc(C#N)cs2)[C@H]2C[C@@H](C(F)F)C2)OCCS1

34
C14H15N3O2
H 4.3687 -0.6312 1.0468
H 4.3739 -0.1218 -0.6427
H 3.9268 -1.7794 -0.2230
C 2.1908 1.0495 0.7804
C -4.6452 0.7169 -0.7873
C 1.7219 -0.4509 -1.1558
H -5.6493 1.1118 -0.7264
C -4.4284 -0.5624 -1.2917
H -2.9501 -2.0697 -1.7353
C 2.3968 -0.3211 0.2193
C -2.2772 0.9784 -0.4361
O 1.0607 2.3441 2.1509
H -3.7358 2.4694 0.0571
C -3.5702 1.4836 -0.3528
C -2.0562 -0.3003 -0.9492
H 1.0895 -1.9820 0.8591
H 1.7524 -1.4901 -1.4801
N 0.3366 -0.0358 -1.1483
C 3.8555 -0.7378 0.0924
H 2.2638 0.1567 -1.8819
C 1.6387 -1.1585 1.3105
C -3.1398 -1.0732 -1.3637
H 0.1250 0.9400 -1.2467
O -0.5304 -2.1231 -1.0016
C -0.6937 -0.9127 -1.0370
C 0.6993 -0.2183 2.1262
H 0.7270 -0.4262 3.1938
H -5.2642 -1.1614 -1.6239
N 2.5673 2.3373 0.5041
N 1.9796 3.1460 1.2490
C 1.2773 1.1059 1.7709
H 2.3834 -1.5762 1.9874
H -0.3399 -0.2843 1.8000
H -1.4546 1.5769 -0.0647

Structure: C[C@@]1(CNC(=O)c2ccccc2)CCc2onnc21